A relaxed molecule: computed positions (Å); atoms in no particular order

atom x y z
H1 1.345 1.947 -0.285
H2 -2.422 0.061 -5.198
C3 -0.874 0.455 2.804
H4 2.382 -2.184 1.419
C5 3.146 -0.317 0.827
H6 1.662 -0.435 3.046
C7 -1.300 -0.137 -0.083
H8 -2.539 -0.740 -1.719
C9 -1.690 -0.146 -1.422
C10 -2.357 -0.109 -4.129
H11 -0.599 0.872 3.773
C12 0.488 1.365 -0.597
O13 0.074 -2.835 2.558
C14 1.085 -0.649 2.140
O15 -1.269 0.673 -3.675
C16 0.115 1.368 -1.929
C17 -0.978 0.608 -2.350
O18 -1.084 -0.962 2.963
H19 -1.867 -0.735 0.618
H20 4.878 1.101 0.471
H21 0.831 1.506 1.978
C22 0.259 0.600 1.786
C23 -0.213 0.614 0.352
H24 1.469 -1.382 0.154
H25 -3.290 0.199 -3.655
C26 0.015 -1.640 2.559
C27 2.020 -1.214 1.081
H28 0.655 1.950 -2.661
H29 -2.186 -1.170 -3.938
C30 4.061 0.446 0.645
H31 -1.813 0.887 2.471

Bonds of each atom but hydrogen, with their lengths:
C3: H11 1.090, O18 1.441, C22 1.530, H31 1.086
C5: C27 1.462, C30 1.205
C7: C9 1.395, H19 1.082, C23 1.391
C9: C7 1.395, H8 1.078, C17 1.392
C10: H2 1.084, O15 1.415, H25 1.091, H29 1.092
C12: H1 1.082, C16 1.383, C23 1.399
O13: C26 1.196
C14: H6 1.095, C22 1.539, C26 1.517, C27 1.521
O15: C10 1.415, C17 1.358
C16: C12 1.383, C17 1.396, H28 1.080
C17: C9 1.392, O15 1.358, C16 1.396
O18: C3 1.441, C26 1.353
C22: C3 1.530, C14 1.539, H21 1.089, C23 1.510
C23: C7 1.391, C12 1.399, C22 1.510
C26: O13 1.196, C14 1.517, O18 1.353
C27: H4 1.089, C5 1.462, C14 1.521, H24 1.091
C30: C5 1.205, H20 1.062

Double bond: O13=C26
Triple bond: C5#C30
Aromatic bonds: C7:C9, C7:C23, C9:C17, C12:C16, C12:C23, C16:C17

SMILES: C#CC[C@@H]1C(=O)OC[C@@H]1c1ccc(OC)cc1

Atoms in the order of the SMILES: C30, C5, C27, C14, C26, O13, O18, C3, C22, C23, C12, C16, C17, O15, C10, C9, C7